Calculated tautomers (gas phase, 298.15 K, ±1.5 kJ/mol)

tautomer A,tautomer B,ΔH (A to B) (kJ/mol),ΔG (A to B) (kJ/mol)
C=CCC(N=O)C(C)=O,C=CCC(=NO)C(C)=O,-84.4,-82.8
C=CCC(=NO)C(=C)O,C=CCC(=NO)C(C)=O,-38.4,-42.0
C=CCC(N=O)C(=C)O,C=CCC(=NO)C(C)=O,-129.6,-130.2
C=CCC(N=O)=C(C)O,C=CCC(=NO)C(C)=O,-71.6,-72.9
C=CCC(N=O)C1CC1,C=CCC(=NO)C1CC1,-71.4,-69.3
C=CCC(N=O)N(C)C,C=CCC(=NO)N(C)C,-91.4,-88.5
C=CCC(N=O)SC,C=CCC(=NO)SC,-73.1,-71.9
C=CCC(Br)N=O,C=CCC(Br)=NO,-72.2,-71.6
C=CCC(CC)N=O,C=CCC(CC)=NO,-71.5,-69.3
C=CC=C(O)NO,C=CCC(O)=NO,-64.6,-66.1
C=CCC(O)N=O,C=CCC(O)=NO,-95.0,-95.3
C=CCC(=O)NO,C=CCC(O)=NO,7.0,6.4
C=CCC([SiH3])N=O,C=CCC([SiH3])=NO,-67.1,-66.2